Computed conformers (isolated molecules, atoms numbered as in the SMILES, hydrogens last, from a machine-learned potential, ±0.4 kJ/mol)

CP(C)CO/C=C\CC#N

conformer	shape	energy above the lowest (kJ/mol)
1	C1-P2-C4-O5 50°; P2-C4-O5-C6 -100°; C4-O5-C6-C7 169°; C6-C7-C8-C9 -70°	0.00
2	C1-P2-C4-O5 -49°; P2-C4-O5-C6 -99°; C4-O5-C6-C7 165°; C6-C7-C8-C9 -107°	2.23
3	C1-P2-C4-O5 51°; P2-C4-O5-C6 179°; C4-O5-C6-C7 170°; C6-C7-C8-C9 -124°	2.90
4	C1-P2-C4-O5 -52°; P2-C4-O5-C6 179°; C4-O5-C6-C7 -177°; C6-C7-C8-C9 119°	2.92
5	C1-P2-C4-O5 51°; P2-C4-O5-C6 -176°; C4-O5-C6-C7 -163°; C6-C7-C8-C9 129°	2.96

N#CCN=[N+]=[N-]

conformer	shape	energy above the lowest (kJ/mol)
1	C2-C3-N4-N5 -59°	0.00
2	C2-C3-N4-N5 179°	5.70

CS[C@H](C)Oc1cc(NC(=O)[C@@H]2CCNC2)nnc1OC(F)(F)F

conformer	shape	energy above the lowest (kJ/mol)
1	C1-S2-C3-C4 55°; S2-C3-O5-C6 -72°; C3-O5-C6-C7 -5°; C7-C8-N9-C10 -3°; C8-N9-C10-O11 0°; hydrogen bond N9-H···N15 2.05 Å	0.00
2	C1-S2-C3-C4 57°; S2-C3-O5-C6 -46°; C3-O5-C6-C7 134°; C7-C8-N9-C10 -4°; C8-N9-C10-O11 2°; hydrogen bond N9-H···N15 2.05 Å	6.90
3	C1-S2-C3-C4 -103°; S2-C3-O5-C6 -73°; C3-O5-C6-C7 -1°; C7-C8-N9-C10 1°; C8-N9-C10-O11 -2°	15.78
4	C1-S2-C3-C4 -176°; S2-C3-O5-C6 -157°; C3-O5-C6-C7 -4°; C7-C8-N9-C10 3°; C8-N9-C10-O11 -2°	15.91
5	C1-S2-C3-C4 -99°; S2-C3-O5-C6 -51°; C3-O5-C6-C7 139°; C7-C8-N9-C10 -1°; C8-N9-C10-O11 1°	28.37

CC(C)c1cc(/C=C\c2ccccc2)c2c(c1)CCC2

conformer	shape	energy above the lowest (kJ/mol)
1	C1-C2-C4-C5 -117°; C5-C6-C7-C8 -131°; C7-C8-C9-C10 -145°	0.00
2	C1-C2-C4-C5 59°; C5-C6-C7-C8 128°; C7-C8-C9-C10 -36°	0.32
3	C1-C2-C4-C5 -61°; C5-C6-C7-C8 -41°; C7-C8-C9-C10 140°	0.62
4	C1-C2-C4-C5 61°; C5-C6-C7-C8 -42°; C7-C8-C9-C10 -37°	0.65